**Conformers of CN(C)[C@H]1CC[C@H](C(F)F)C1=O (computed, isolated molecules, atoms numbered as in the SMILES, hydrogens last, machine-learned potential, ±0.4 kJ/mol)**

conformer	shape	energy above the lowest (kJ/mol)
1	C1-N2-C4-C5 176°; C6-C7-C8-F9 -49°	0.0
2	C1-N2-C4-C5 159°; C6-C7-C8-F9 -53°	0.5
3	C1-N2-C4-C5 50°; C6-C7-C8-F9 -55°	0.5
4	C1-N2-C4-C5 -63°; C6-C7-C8-F9 66°	8.2
5	C1-N2-C4-C5 159°; C6-C7-C8-F9 49°	9.4